Calculated electron affinities of radicals (gas phase, 298.15 K, ±0.5 kcal/mol):

radical: anion | electron affinity (kcal/mol)
- [CH2]S(=O)(=O)CSSCC(C)=O: [CH2-]S(=O)(=O)CSSCC(C)=O | 63.4
- [CH2]C(=O)CSSCS(C)(=O)=O: [CH2-]C(=O)CSSCS(C)(=O)=O | 65.3
- CC(=O)[CH]SSCS(C)(=O)=O: CC(=O)[CH-]SSCS(C)(=O)=O | 69.1
- CC(=O)CSS[CH]S(C)(=O)=O: CC(=O)CSS[CH-]S(C)(=O)=O | 70.8